# Computed geometry (isolated molecules, Å, at the energy minimum)

18
C7H8N2O
C 2.827 2.045 -0.490
C 0.454 -1.927 0.578
H 0.051 3.161 0.616
N -0.589 1.390 -0.242
H 0.415 1.737 1.593
N -3.264 -1.977 0.475
C -0.559 0.128 -0.153
H 0.808 -2.214 -0.411
C -1.528 -0.673 -0.991
H -2.047 0.035 -1.631
O 0.296 -0.512 0.671
C 1.726 2.077 -0.002
H 1.212 -2.179 1.312
C 0.380 2.126 0.573
H -1.004 -1.391 -1.622
C -2.507 -1.398 -0.178
H 3.798 2.023 -0.917
H -0.469 -2.449 0.819

Structure: C#CC/N=C(/CC#N)OC

18
C7H8N2O
C -0.238 0.566 -0.268
H -0.512 1.899 1.376
N 0.100 -0.524 -0.813
C 1.533 1.570 1.108
H 1.860 -0.892 0.322
O -1.039 1.445 -0.885
H 0.058 0.287 1.838
H -0.582 0.959 -2.848
N 2.629 1.934 1.103
H 1.351 -2.170 -0.763
C -1.450 1.077 -2.205
C 0.298 -2.096 1.037
H -2.078 1.892 -2.546
C 0.153 1.085 1.101
H -2.001 0.141 -2.181
C 0.985 -1.419 -0.067
H -0.786 -3.121 2.744
C -0.280 -2.633 1.948

Structure: C#CC/N=C(\CC#N)OC

20
C7H11NO
H -1.346 1.840 1.258
H 2.416 -0.810 2.198
C 0.442 -0.041 0.403
H 0.178 0.244 1.412
H 3.912 -1.974 -0.274
C 3.800 -1.754 0.805
O 4.660 -2.092 1.593
H -2.413 0.423 1.249
C 2.577 -1.052 1.155
H -3.146 1.569 -1.780
C -2.091 1.301 0.677
H -3.147 -0.171 -1.442
H -2.948 1.953 0.523
H -1.991 0.513 -2.597
N -1.544 0.936 -0.609
H -0.085 -0.091 -1.634
H 1.926 -1.001 -0.828
C -0.376 0.237 -0.643
C 1.686 -0.722 0.196
C -2.511 0.694 -1.660

Structure: CN(C)/C=C/C=C/C=O